Conformers, computed (isolated molecules, atoms numbered as in the SMILES, hydrogens last, from a machine-learned potential, ±0.004 eV)

C=C[C@]1(C(=O)N[C@H]2CO[C@@](C#N)(B(O)O)C2)NCCC[C@@H]1C

conformer,shape,energy above the lowest (eV)
1,C1-C2-C3-C4 136°; C2-C3-C4-O5 70°; C3-C4-N6-C7 171°; C4-N6-C7-C8 174°; O9-C10-B13-O14 -9°; C2 on C3 equatorial; C4 on C3 axial; C22 on C21 axial; hydrogen bond O14-H···O9 2.13 Å,0.000
2,C1-C2-C3-C4 -24°; C2-C3-C4-O5 82°; C3-C4-N6-C7 170°; C4-N6-C7-C8 167°; O9-C10-B13-O14 -3°; C2 on C3 equatorial; C4 on C3 axial; C22 on C21 axial; hydrogen bond O14-H···O9 2.11 Å,0.052
3,C1-C2-C3-C4 104°; C2-C3-C4-O5 125°; C3-C4-N6-C7 -175°; C4-N6-C7-C8 -64°; O9-C10-B13-O14 -15°; C2 on C3 axial; C4 on C3 equatorial; C22 on C21 equatorial; hydrogen bond O14-H···O9 2.27 Å,0.110
4,C1-C2-C3-C4 122°; C2-C3-C4-O5 -95°; C3-C4-N6-C7 -179°; C4-N6-C7-C8 158°; O9-C10-B13-O14 -113°; C2 on C3 equatorial; C4 on C3 axial; C22 on C21 axial,0.201
5,C1-C2-C3-C4 117°; C2-C3-C4-O5 80°; C3-C4-N6-C7 175°; C4-N6-C7-C8 111°; O9-C10-B13-O14 -110°; hydrogen bond N6-H···N17 2.09 Å,0.237

C=C[C@]1(C(=O)NCc2snnc2O)CSCS1

conformer,shape,energy above the lowest (eV)
1,C1-C2-C3-C4 -4°; C2-C3-C4-O5 -74°; C3-C4-N6-C7 178°; C4-N6-C7-C8 -76°; N6-C7-C8-S9 -94°; hydrogen bond O13-H···O5 1.74 Å,0.000
2,C1-C2-C3-C4 -135°; C2-C3-C4-O5 -66°; C3-C4-N6-C7 -179°; C4-N6-C7-C8 78°; N6-C7-C8-S9 95°; hydrogen bond O13-H···O5 1.74 Å,0.020
3,C1-C2-C3-C4 103°; C2-C3-C4-O5 -74°; C3-C4-N6-C7 -180°; C4-N6-C7-C8 80°; N6-C7-C8-S9 95°; hydrogen bond O13-H···O5 1.74 Å,0.072
4,C1-C2-C3-C4 -6°; C2-C3-C4-O5 -76°; C3-C4-N6-C7 -179°; C4-N6-C7-C8 74°; N6-C7-C8-S9 -71°,0.089
5,C1-C2-C3-C4 -138°; C2-C3-C4-O5 -64°; C3-C4-N6-C7 175°; C4-N6-C7-C8 -72°; N6-C7-C8-S9 70°,0.090

C=C[C@]1(C(=O)Nc2ccnnn2)C[C@H](Cl)NC[C@H]1O

conformer,shape,energy above the lowest (eV)
1,C1-C2-C3-C4 -101°; C2-C3-C4-O5 -127°; C3-C4-N6-C7 173°; C4-N6-C7-C8 -2°; C17-C18-O19-H33 39°; C2 on C3 axial; C4 on C3 equatorial; Cl15 on C14 axial; O19 on C18 axial; hydrogen bond O19-H···N16 2.29 Å,0.000
2,C1-C2-C3-C4 24°; C2-C3-C4-O5 -120°; C3-C4-N6-C7 177°; C4-N6-C7-C8 -5°; C17-C18-O19-H33 38°; C2 on C3 axial; C4 on C3 equatorial; Cl15 on C14 axial; O19 on C18 axial; hydrogen bond O19-H···N16 2.29 Å,0.035
3,C1-C2-C3-C4 111°; C2-C3-C4-O5 -94°; C3-C4-N6-C7 -178°; C4-N6-C7-C8 5°; C17-C18-O19-H33 -66°; hydrogen bond N6-H···O19 1.86 Å,0.153
4,C1-C2-C3-C4 -126°; C2-C3-C4-O5 -95°; C3-C4-N6-C7 -177°; C4-N6-C7-C8 5°; C17-C18-O19-H33 -54°; C2 on C3 equatorial; C4 on C3 axial; Cl15 on C14 equatorial; O19 on C18 equatorial; hydrogen bond N6-H···O19 1.87 Å,0.154
5,C1-C2-C3-C4 -137°; C2-C3-C4-O5 12°; C3-C4-N6-C7 -178°; C4-N6-C7-C8 -2°; C17-C18-O19-H33 178°; hydrogen bond N6-H···N16 1.95 Å,0.207

C=C[C@]1(C(=O)Nc2ccnnn2)C[C@@H](Cl)NC[C@H]1O

conformer,shape,energy above the lowest (eV)
1,C1-C2-C3-C4 -125°; C2-C3-C4-O5 -67°; C3-C4-N6-C7 178°; C4-N6-C7-C8 -5°; C17-C18-O19-H33 -57°; C2 on C3 equatorial; C4 on C3 axial; Cl15 on C14 axial; O19 on C18 equatorial; hydrogen bond N6-H···O19 1.89 Å,0.000
2,C1-C2-C3-C4 97°; C2-C3-C4-O5 -47°; C3-C4-N6-C7 179°; C4-N6-C7-C8 6°; C17-C18-O19-H33 37°; C2 on C3 axial; C4 on C3 equatorial; Cl15 on C14 equatorial; O19 on C18 axial; hydrogen bond N6-H···O19 1.85 Å; hydrogen bond O19-H···N16 2.16 Å,0.081
3,C1-C2-C3-C4 -109°; C2-C3-C4-O5 -47°; C3-C4-N6-C7 -179°; C4-N6-C7-C8 7°; C17-C18-O19-H33 38°; C2 on C3 axial; C4 on C3 equatorial; Cl15 on C14 equatorial; O19 on C18 axial; hydrogen bond N6-H···O19 1.87 Å; hydrogen bond O19-H···N16 2.19 Å,0.091
4,C1-C2-C3-C4 115°; C2-C3-C4-O5 126°; C3-C4-N6-C7 -172°; C4-N6-C7-C8 2°; C17-C18-O19-H33 -64°; C2 on C3 equatorial; C4 on C3 axial; Cl15 on C14 axial; O19 on C18 equatorial,0.130
5,C1-C2-C3-C4 123°; C2-C3-C4-O5 -33°; C3-C4-N6-C7 176°; C4-N6-C7-C8 3°; C17-C18-O19-H33 47°; hydrogen bond N6-H···O19 1.84 Å,0.199

C=C[C@]1(C(=O)Nc2ccnnn2)C[C@@H](Cl)NC[C@@H]1O

conformer,shape,energy above the lowest (eV)
1,C1-C2-C3-C4 -29°; C2-C3-C4-O5 -89°; C3-C4-N6-C7 -176°; C4-N6-C7-C8 -6°; C17-C18-O19-H33 -69°; C2 on C3 axial; C4 on C3 equatorial; Cl15 on C14 equatorial; O19 on C18 equatorial; hydrogen bond N6-H···O19 1.91 Å,0.000
2,C1-C2-C3-C4 -111°; C2-C3-C4-O5 -95°; C3-C4-N6-C7 -178°; C4-N6-C7-C8 1°; C17-C18-O19-H33 73°; C2 on C3 axial; C4 on C3 equatorial; Cl15 on C14 equatorial; O19 on C18 equatorial; hydrogen bond N6-H···O19 1.91 Å,0.004
3,C1-C2-C3-C4 103°; C2-C3-C4-O5 -102°; C3-C4-N6-C7 -177°; C4-N6-C7-C8 2°; C17-C18-O19-H33 -41°; C2 on C3 axial; C4 on C3 equatorial; Cl15 on C14 equatorial; O19 on C18 equatorial; hydrogen bond N6-H···O19 1.92 Å,0.010
4,C1-C2-C3-C4 -73°; C2-C3-C4-O5 109°; C3-C4-N6-C7 -178°; C4-N6-C7-C8 -1°; C17-C18-O19-H33 179°; C2 on C3 equatorial; C4 on C3 axial; Cl15 on C14 axial; O19 on C18 axial,0.020
5,C1-C2-C3-C4 113°; C2-C3-C4-O5 113°; C3-C4-N6-C7 -176°; C4-N6-C7-C8 4°; C17-C18-O19-H33 71°; C2 on C3 equatorial; C4 on C3 axial; Cl15 on C14 axial; O19 on C18 axial,0.030

C=C[C@]1(C(=O)OC#N)C[C@H](C(=O)OC)O[C@H]1Cl

conformer,shape,energy above the lowest (eV)
1,C1-C2-C3-C4 111°; C2-C3-C4-O5 -117°; C3-C4-O6-C7 180°; C9-C10-C11-O12 42°; C10-C11-O13-C14 -178°,0.000
2,C1-C2-C3-C4 -3°; C2-C3-C4-O5 77°; C3-C4-O6-C7 176°; C9-C10-C11-O12 -90°; C10-C11-O13-C14 -176°,0.045
3,C1-C2-C3-C4 -129°; C2-C3-C4-O5 66°; C3-C4-O6-C7 178°; C9-C10-C11-O12 39°; C10-C11-O13-C14 -179°,0.102
4,C1-C2-C3-C4 110°; C2-C3-C4-O5 -152°; C3-C4-O6-C7 177°; C9-C10-C11-O12 -83°; C10-C11-O13-C14 -177°,0.170
5,C1-C2-C3-C4 112°; C2-C3-C4-O5 -153°; C3-C4-O6-C7 177°; C9-C10-C11-O12 97°; C10-C11-O13-C14 178°,0.190